Proton affinities (computed, isolated molecules, 298.15 K, from a machine-learned potential, ±0.5 kcal/mol)

CC(=O)NC=CC=C=O:

ion formed	atom	proton affinity (kcal/mol)
CC(=[OH+])NC=CC=C=O	O	213.7
CC(=O)NC=CC=C=[OH+]	O	169.7

CN(C)CCc1ccccc1:

ion formed	atom	proton affinity (kcal/mol)
C[NH+](C)CCc1ccccc1	N	234.8

OCC1CC(S)CO1:

ion formed	atom	proton affinity (kcal/mol)
[OH2+]CC1CC(S)CO1	O	202.4
OCC1CC(S)C[OH+]1	O	201.7